Computed forces (±0.009 eV/Å), one bond to hydrogen stretched or pressed. Atoms in the order of the SMILES, hydrogens last

molecule                   bond    relaxed length (Å)  length (Å)  force on H, away from its neighbour (eV/Å)  energy above the relaxed shape (eV)
N#CC1=CCC[C@@H]1Cc1ccccc1  C5–H17  1.090               1.308       -3.886                                      0.521
CC(=O)N[C@@H](C)O          C6–H14  1.088               1.001       3.748                                       0.150